**Computed conformers (isolated molecules, atoms numbered as in the SMILES, hydrogens last, machine-learned potential, ±0.4 kJ/mol)**

C[C@@H]1C[C@@H]1O[C@H]1CCC[C@H](OC2(C=O)CCCC2)OS1

conformer	shape	ΔE (kJ/mol)
1	C3-C4-O5-C6 94°; C4-O5-C6-C7 171°; C9-C10-O11-C12 150°; C10-O11-C12-C13 -73°; O11-C12-C13-O14 168°	0.00
2	C3-C4-O5-C6 -152°; C4-O5-C6-C7 166°; C9-C10-O11-C12 162°; C10-O11-C12-C13 -64°; O11-C12-C13-O14 141°	8.97
3	C3-C4-O5-C6 93°; C4-O5-C6-C7 170°; C9-C10-O11-C12 165°; C10-O11-C12-C13 64°; O11-C12-C13-O14 98°	13.41
4	C3-C4-O5-C6 -153°; C4-O5-C6-C7 171°; C9-C10-O11-C12 160°; C10-O11-C12-C13 -65°; O11-C12-C13-O14 145°	15.27
5	C3-C4-O5-C6 79°; C4-O5-C6-C7 88°; C9-C10-O11-C12 150°; C10-O11-C12-C13 174°; O11-C12-C13-O14 151°	23.41

C[C@@H]1C[C@H]1O[C@@H]1CCC[C@@H](OC2(C=O)CCCC2)OS1

conformer	shape	ΔE (kJ/mol)
1	C3-C4-O5-C6 149°; C4-O5-C6-C7 -166°; C9-C10-O11-C12 -179°; C10-O11-C12-C13 -73°; O11-C12-C13-O14 147°	0.00
2	C3-C4-O5-C6 148°; C4-O5-C6-C7 -173°; C9-C10-O11-C12 -151°; C10-O11-C12-C13 71°; O11-C12-C13-O14 -5°	4.95
3	C3-C4-O5-C6 -79°; C4-O5-C6-C7 -85°; C9-C10-O11-C12 -149°; C10-O11-C12-C13 72°; O11-C12-C13-O14 -5°	7.35
4	C3-C4-O5-C6 148°; C4-O5-C6-C7 -167°; C9-C10-O11-C12 -162°; C10-O11-C12-C13 65°; O11-C12-C13-O14 -147°	7.82
5	C3-C4-O5-C6 161°; C4-O5-C6-C7 47°; C9-C10-O11-C12 -174°; C10-O11-C12-C13 -73°; O11-C12-C13-O14 147°	17.56

C[C@@H]1C[C@H]1O[C@H]1CCC[C@@H](OC2(C=O)CCCC2)OS1

conformer	shape	ΔE (kJ/mol)
1	C3-C4-O5-C6 -78°; C4-O5-C6-C7 169°; C9-C10-O11-C12 -174°; C10-O11-C12-C13 -72°; O11-C12-C13-O14 145°	0.00
2	C3-C4-O5-C6 -79°; C4-O5-C6-C7 159°; C9-C10-O11-C12 -169°; C10-O11-C12-C13 -69°; O11-C12-C13-O14 149°	3.00
3	C3-C4-O5-C6 166°; C4-O5-C6-C7 -64°; C9-C10-O11-C12 -175°; C10-O11-C12-C13 -72°; O11-C12-C13-O14 145°	3.88
4	C3-C4-O5-C6 -96°; C4-O5-C6-C7 78°; C9-C10-O11-C12 -175°; C10-O11-C12-C13 -72°; O11-C12-C13-O14 146°	14.21
5	C3-C4-O5-C6 147°; C4-O5-C6-C7 85°; C9-C10-O11-C12 -147°; C10-O11-C12-C13 -177°; O11-C12-C13-O14 -152°	21.55

C[C@@H]1C[C@@H]1SCO

conformer	shape	ΔE (kJ/mol)
1	C3-C4-S5-C6 -152°; C4-S5-C6-O7 -67°; S5-C6-O7-H17 -53°	0.00
2	C3-C4-S5-C6 73°; C4-S5-C6-O7 67°; S5-C6-O7-H17 53°	1.29
3	C3-C4-S5-C6 -158°; C4-S5-C6-O7 70°; S5-C6-O7-H17 51°	1.56
4	C3-C4-S5-C6 73°; C4-S5-C6-O7 -74°; S5-C6-O7-H17 -54°	4.86
5	C3-C4-S5-C6 -151°; C4-S5-C6-O7 -69°; S5-C6-O7-H17 170°	11.81

C[C@@H]1C[C@H]1SCO

conformer	shape	ΔE (kJ/mol)
1	C3-C4-S5-C6 143°; C4-S5-C6-O7 67°; S5-C6-O7-H17 53°	0.00
2	C3-C4-S5-C6 -74°; C4-S5-C6-O7 -68°; S5-C6-O7-H17 -52°	0.26
3	C3-C4-S5-C6 148°; C4-S5-C6-O7 -70°; S5-C6-O7-H17 -55°	2.12
4	C3-C4-S5-C6 -75°; C4-S5-C6-O7 73°; S5-C6-O7-H17 53°	3.72
5	C3-C4-S5-C6 -73°; C4-S5-C6-O7 -69°; S5-C6-O7-H17 169°	11.69

C[C@@H]([C@@H]1C[C@@H](S)C[C@H]1CCO)[C@H]1CN[C@]2(N)OCC[C@@]2(Br)C[C@H]1C

conformer	shape	ΔE (kJ/mol)
1	C1-C2-C3-C4 -51°; C4-C5-S6-H33 -62°; C7-C8-C9-C10 -69°; C8-C9-C10-O11 -54°; C9-C10-O11-H41 -56°	0.00
2	C1-C2-C3-C4 -166°; C4-C5-S6-H33 -60°; C7-C8-C9-C10 -83°; C8-C9-C10-O11 61°; C9-C10-O11-H41 180°	8.46
3	C1-C2-C3-C4 60°; C4-C5-S6-H33 -62°; C7-C8-C9-C10 62°; C8-C9-C10-O11 78°; C9-C10-O11-H41 179°	13.29
4	C1-C2-C3-C4 70°; C4-C5-S6-H33 -180°; C7-C8-C9-C10 -64°; C8-C9-C10-O11 -174°; C9-C10-O11-H41 -63°	15.05
5	C1-C2-C3-C4 -61°; C4-C5-S6-H33 32°; C7-C8-C9-C10 60°; C8-C9-C10-O11 -76°; C9-C10-O11-H41 90°	20.92